# Computed reaction energies (gas phase, 298.15 K, ±3 kJ/mol)

reaction: type, reaction enthalpy (kJ/mol), ΔG (kJ/mol)
- CC#CC(=N)COC(F)(F)F + [H][H] = CC#CC(N)COC(F)(F)F: hydrogenation of the C=N bond, -94, -57
- CC#CC(=N)COC(F)(F)F + ClCl = N=C(C#CCCl)COC(F)(F)F + Cl: chlorination of a saturated carbon, -96, -92
- CC#CC(=N)COC(F)(F)F + ClCl = CC#CC(=N)C(Cl)OC(F)(F)F + Cl: chlorination of a saturated carbon, -113, -110
- CC#CC(=N)COC(F)(F)F + C = CC#CC + N=CCOC(F)(F)F: exchange of groups with methane, 26, 21
- CC#CC(=N)COC(F)(F)F + C = CC#CC=N + CCOC(F)(F)F: exchange of groups with methane, 17, 7
- CC#CC(=N)COC(F)(F)F + [H][H] = CC=CC(=N)COC(F)(F)F: hydrogenation of the C#C bond to C=C, -178, -136